Calculated positions (Å), relaxed molecules. Atoms in the order of the SMILES, hydrogens last

N1: at (-1.270, 2.802, -1.810)
C2: at (-1.395, 1.750, -1.352)
C3: at (-1.580, 0.413, -0.778)
C4: at (-0.380, -0.073, -0.100)
C5: at (0.596, -0.492, 0.461)
C6: at (1.782, -1.014, 1.140)
F7: at (2.813, -1.114, 0.302)
F8: at (2.152, -0.222, 2.144)
F9: at (1.549, -2.226, 1.643)
H10: at (-2.411, 0.449, -0.074)
H11: at (-1.855, -0.274, -1.576)

Bonds of each atom but hydrogen, with their lengths:
N1: C2 1.154
C2: N1 1.154, C3 1.467
C3: C2 1.467, C4 1.461, H10 1.090, H11 1.088
C4: C3 1.461, C5 1.201
C5: C4 1.201, C6 1.463
C6: C5 1.463, F7 1.332, F8 1.331, F9 1.333
F7: C6 1.332
F8: C6 1.331
F9: C6 1.333

Triple bonds: N1#C2, C4#C5

SMILES: N#CCC#CC(F)(F)F

C1: at (-2.568, 0.824, 0.200)
C2: at (-1.301, 0.232, -0.404)
C3: at (-1.435, -1.271, -0.605)
C4: at (-0.135, 0.562, 0.501)
O5: at (1.063, 0.069, -0.126)
C6: at (2.203, 0.209, 0.517)
S7: at (2.441, 0.927, 1.960)
C8: at (3.359, -0.339, -0.285)
F9: at (2.951, -1.286, -1.197)
H10: at (-2.776, 0.374, 1.172)
H11: at (-3.425, 0.631, -0.445)
H12: at (-2.484, 1.902, 0.338)
H13: at (-1.114, 0.705, -1.370)
H14: at (-0.532, -1.697, -1.036)
H15: at (-2.270, -1.495, -1.268)
H16: at (-1.626, -1.764, 0.350)
H17: at (-0.024, 1.635, 0.659)
H18: at (-0.233, 0.083, 1.478)
H19: at (4.085, -0.781, 0.390)
H20: at (3.821, 0.486, -0.830)

Bonds of each atom but hydrogen, with their lengths:
C1: C2 1.523, H10 1.091, H11 1.090, H12 1.090
C2: C1 1.523, C3 1.522, C4 1.512, H13 1.092
C3: C2 1.522, H14 1.087, H15 1.089, H16 1.092
C4: C2 1.512, O5 1.439, H17 1.090, H18 1.093
O5: C4 1.439, C6 1.316
C6: O5 1.316, S7 1.629, C8 1.510
S7: C6 1.629
C8: C6 1.510, F9 1.377, H19 1.085, H20 1.091
F9: C8 1.377

Double bond: C6=S7

SMILES: CC(C)COC(=S)CF

C1: at (-1.753, 1.032, -0.432)
C2: at (-0.732, 0.594, 0.319)
C3: at (-0.993, -0.330, 1.440)
C4: at (-0.984, -1.667, 1.406)
S5: at (-0.596, -2.611, -0.028)
C6: at (-2.085, -2.613, -0.974)
O7: at (-0.356, -3.951, 0.422)
O8: at (0.402, -1.920, -0.795)
Si9: at (1.029, 1.224, 0.014)
C10: at (1.383, 1.130, -1.811)
C11: at (1.085, 3.004, 0.587)
C12: at (2.240, 0.212, 1.000)
H13: at (-1.593, 1.730, -1.244)
H14: at (-2.775, 0.714, -0.261)
H15: at (-1.187, 0.128, 2.407)
H16: at (-1.176, -2.276, 2.278)
H17: at (-2.304, -1.595, -1.283)
H18: at (-1.886, -3.245, -1.837)
H19: at (-2.886, -3.034, -0.373)
H20: at (1.305, 0.099, -2.153)
H21: at (0.685, 1.739, -2.387)
H22: at (2.391, 1.493, -2.023)
H23: at (0.863, 3.083, 1.652)
H24: at (0.358, 3.612, 0.048)
H25: at (2.074, 3.435, 0.421)
H26: at (2.011, 0.239, 2.067)
H27: at (2.232, -0.828, 0.674)
H28: at (3.249, 0.605, 0.871)

Bonds of each atom but hydrogen, with their lengths:
C1: C2 1.341, H13 1.083, H14 1.084
C2: C1 1.341, C3 1.476, Si9 1.895
C3: C2 1.476, C4 1.337, H15 1.087
C4: C3 1.337, S5 1.760, H16 1.081
S5: C4 1.760, C6 1.764, O7 1.434, O8 1.436
C6: S5 1.764, H17 1.086, H18 1.088, H19 1.086
O7: S5 1.434
O8: S5 1.436
Si9: C2 1.895, C10 1.861, C11 1.871, C12 1.861
C10: Si9 1.861, H20 1.089, H21 1.091, H22 1.092
C11: Si9 1.871, H23 1.091, H24 1.090, H25 1.092
C12: Si9 1.861, H26 1.092, H27 1.090, H28 1.090

Double bonds: C1=C2, C3=C4, S5=O7, S5=O8

SMILES: C=C(/C=C\S(C)(=O)=O)[Si](C)(C)C